**Computed deprotonation enthalpies (gas phase, 298.15 K, ±0.02 eV)**

SC12CCNC1NCS2:

ion formed: atom, deprotonation enthalpy (eV)
[S-]C12CCNC1NCS2: S, 14.894
SC12CC[N-]C1NCS2: N, 16.218

SC1C2CCC12:

[S-]C1C2CCC12: S, 15.251

SC1CC(Cl)CN1:

[S-]C1CC(Cl)CN1: S, 14.860

SC1CCC2CCSC12:

[S-]C1CCC2CCSC12: S, 15.208